# Geometry and vibrations, calculated (gas phase, Å, at the energy minimum)

## N#Cc1ccc([C@H](O)CC(=O)CCCl)cc1, C12H12ClNO2

Harmonic vibrations (cm^-1): 15, 26, 41, 55, 85, 102, 119, 146, 179, 241, 258, 264, 323, 355, 377, 406, 442, 489, 517, 544, 549, 561, 583, 620, 654, 689, 726, 747, 814, 843, 846, 861, 892, 941, 978, 993, 998, 1024, 1040, 1052, 1114, 1122, 1138, 1186, 1196, 1205, 1220, 1228, 1240, 1258, 1320, 1327, 1334, 1348, 1380, 1402, 1428, 1440, 1454, 1474, 1489, 1550, 1614, 1663, 1761, 2280, 3013, 3029, 3053, 3075, 3104, 3118, 3173, 3174, 3204, 3210, 3226, 3784
Zero-point energy: 136.9 kcal/mol
Entropy at 298.15 K (vibrations below 60 cm^-1 counted as 60): 530.0 J/(mol K)
Rotational constants (GHz): 1.028, 0.184, 0.164

28
N#Cc1ccc([C@H](O)CC(=O)CCCl)cc1
N -2.86 5.08 -2.93
C -2.30 4.30 -2.28
C -1.60 3.33 -1.49
C -2.31 2.30 -0.87
C -1.62 1.38 -0.10
C -0.24 1.46 0.06
C 0.48 0.42 0.87
O 1.77 0.89 1.20
C 0.57 -0.89 0.09
C 1.25 -1.99 0.86
O 1.74 -1.81 1.96
C 1.31 -3.37 0.23
C 0.63 -4.38 1.12
Cl -1.12 -4.02 1.25
C 0.46 2.49 -0.56
C -0.22 3.43 -1.33
H -3.38 2.24 -0.98
H -2.17 0.58 0.40
H -0.09 0.23 1.79
H 2.15 0.23 1.79
H -0.42 -1.25 -0.20
H 1.13 -0.73 -0.84
H 2.36 -3.64 0.13
H 0.86 -3.36 -0.76
H 0.71 -5.39 0.72
H 1.03 -4.35 2.12
H 1.53 2.57 -0.42
H 0.32 4.23 -1.81

## N#Cc1ccc(CC(=O)C[C@H](O)C2CCC2)cc1, C15H17NO2

Harmonic vibrations (cm^-1): 15, 25, 28, 62, 69, 90, 113, 125, 146, 164, 226, 237, 292, 309, 332, 348, 401, 408, 447, 491, 542, 547, 552, 568, 589, 593, 655, 680, 714, 747, 772, 789, 832, 845, 858, 862, 900, 914, 941, 946, 959, 975, 978, 995, 1019, 1041, 1048, 1073, 1105, 1133, 1137, 1170, 1200, 1206, 1214, 1223, 1228, 1230, 1238, 1260, 1263, 1274, 1278, 1299, 1302, 1319, 1341, 1354, 1387, 1401, 1434, 1445, 1458, 1480, 1483, 1491, 1520, 1546, 1612, 1659, 1756, 2282, 2990, 3021, 3048, 3062, 3063, 3067, 3068, 3075, 3116, 3126, 3128, 3140, 3184, 3188, 3210, 3212, 3784
Zero-point energy: 182.2 kcal/mol
Entropy at 298.15 K (vibrations below 60 cm^-1 counted as 60): 558.3 J/(mol K)
Rotational constants (GHz): 0.738, 0.176, 0.159

35
N#Cc1ccc(CC(=O)C[C@H](O)C2CCC2)cc1
N -2.73 3.85 4.87
C -2.37 3.57 3.81
C -1.92 3.22 2.49
C -2.77 2.54 1.63
C -2.32 2.20 0.35
C -1.04 2.54 -0.07
C -0.54 2.15 -1.44
C 0.60 1.16 -1.28
O 1.76 1.52 -1.35
C 0.21 -0.27 -1.00
C 1.37 -1.14 -0.54
O 2.38 -1.21 -1.54
C 0.90 -2.55 -0.24
C 0.43 -3.44 -1.41
C 1.11 -4.64 -0.70
C 1.95 -3.63 0.10
C -0.20 3.23 0.81
C -0.63 3.57 2.08
H -3.76 2.27 1.95
H -2.98 1.67 -0.32
H -1.35 1.71 -2.01
H -0.15 3.02 -1.96
H -0.21 -0.69 -1.92
H -0.59 -0.27 -0.26
H 1.79 -0.71 0.38
H 2.69 -0.31 -1.66
H 0.14 -2.51 0.54
H 0.95 -3.17 -2.32
H -0.64 -3.50 -1.60
H 1.63 -5.35 -1.33
H 0.41 -5.17 -0.06
H 2.89 -3.41 -0.40
H 2.14 -3.84 1.15
H 0.80 3.49 0.49
H 0.02 4.10 2.76